Distorted molecules: calculated positions (Å) and forces (eV/Å, ±0.009); atoms in the order of the SMILES, hydrogens last

**C#C[C@@H](CO)CCN**

Energy above the relaxed shape: 5.045 eV

{"atoms": ["C", "C", "C", "C", "O", "C", "C", "N", "H", "H", "H", "H", "H", "H", "H", "H", "H", "H", "H"],
 "positions": [[-0.295, 2.574, 0.555], [-0.445, 1.512, 0.232], [-0.462, 0.121, -0.459], [-0.965, 0.136, -1.787], [-2.274, 0.998, -1.888], [0.763, -0.631, -0.212], [1.204, -0.818, 1.214], [0.321, -1.795, 1.82], [-0.246, 3.601, 0.912], [-1.213, -0.405, 0.263], [-1.079, -0.785, -2.018], [-0.316, 0.571, -2.486], [-2.242, 1.715, -1.602], [1.64, 0.043, -0.828], [0.679, -1.534, -0.6], [1.213, 0.08, 1.731], [2.437, -1.102, 1.135], [0.521, -1.607, 2.712], [0.42, -2.701, 1.328]],
 "forces": [[1.154, 11.682, 3.909], [-0.573, -12.071, -5.141], [-2.614, 1.905, 6.829], [-2.353, 7.974, 0.187], [0.416, -21.013, -7.727], [4.546, 5.831, -0.623], [2.88, -1.949, -2.455], [-0.084, 0.409, -4.783], [0.036, -0.965, -0.31], [0.616, 0.528, -1.53], [-2.081, -5.977, -2.184], [1.1, 0.732, -0.86], [1.979, 17.87, 7.552], [-1.899, -2.179, 1.481], [-0.105, -4.17, -2.266], [-0.314, 1.653, 1.172], [-3.093, 0.303, 0.417], [0.292, -1.279, 4.642], [0.094, 0.715, 1.691]]}

**C=CC[C@@H](CN)CC#N**

Energy above the relaxed shape: 0.252 eV

{"atoms": ["C", "C", "C", "C", "C", "N", "C", "C", "N", "H", "H", "H", "H", "H", "H", "H", "H", "H", "H", "H", "H"],
 "positions": [[2.196, -1.386, 1.361], [0.937, -0.919, 1.584], [-0.172, -1.078, 0.621], [-0.775, 0.272, 0.207], [0.337, 1.214, -0.357], [0.981, 0.61, -1.56], [-1.88, 0.05, -0.792], [-2.629, 1.272, -1.09], [-3.16, 2.268, -1.301], [2.987, -1.299, 2.108], [2.403, -1.973, 0.466], [0.757, -0.414, 2.534], [-0.942, -1.651, 1.091], [0.162, -1.615, -0.235], [-1.174, 0.769, 1.099], [-0.173, 2.137, -0.721], [1.031, 1.513, 0.417], [1.358, 1.289, -2.148], [1.731, 0.006, -1.24], [-2.602, -0.689, -0.366], [-1.415, -0.327, -1.65]],
 "forces": [[-1.147, 0.089, 0.365], [2.106, -0.479, 0.274], [-0.265, 1.037, 0.394], [1.364, 0.705, 0.49], [-1.266, 0.302, -1.487], [-0.934, -1.341, 2.112], [-1.379, -0.036, 1.495], [0.671, -0.758, 0.058], [-0.487, 0.744, -0.153], [-0.292, 0.062, -0.307], [0.075, 0.24, 0.124], [-0.157, 0.018, -0.249], [-0.707, -0.551, 0.285], [0.275, -0.425, -0.785], [0.016, -0.084, -0.04], [0.366, -0.542, 0.381], [0.207, -0.116, 0.245], [0.699, 1.262, -0.917], [0.02, 0.072, -0.239], [0.522, 0.411, -0.518], [0.314, -0.612, -1.53]]}

**OB(O)/C=C\[C@@H](O)c1ccccc1**

Energy above the relaxed shape: 5.272 eV

{"atoms": ["O", "B", "O", "C", "C", "C", "O", "C", "C", "C", "C", "C", "C", "H", "H", "H", "H", "H", "H", "H", "H", "H", "H", "H"],
 "positions": [[4.342, -1.108, -1.679], [3.197, -1.299, -1.044], [2.481, -2.443, -1.09], [2.814, -0.103, -0.175], [1.548, 0.29, 0.205], [0.243, -0.39, -0.043], [0.413, -1.617, 0.519], [-0.976, 0.179, 0.111], [-1.401, 0.329, 1.454], [-2.629, 1.059, 1.785], [-3.302, 1.746, 0.908], [-3.089, 1.617, -0.541], [-1.667, 0.841, -0.94], [4.464, -1.955, -2.175], [1.893, -2.398, -0.46], [3.616, 0.698, 0.181], [1.225, 1.225, 0.758], [0.23, -0.67, -1.106], [-0.452, -2.197, 0.482], [-0.613, -0.101, 2.255], [-2.92, 1.231, 2.879], [-4.095, 2.157, 1.042], [-3.554, 2.024, -1.376], [-1.344, 0.791, -1.886]],
 "forces": [[1.293, -1.972, -2.056], [-0.647, 0.529, 1.203], [5.086, -0.493, -5.341], [-1.195, 3.676, 2.337], [0.073, 1.952, 0.687], [4.81, -3.32, -5.368], [-2.32, -5.024, 2.611], [-5.42, 4.766, 2.123], [-0.404, 0.289, 1.489], [4.447, -2.392, 4.688], [5.653, -3.56, -8.95], [7.09, -3.34, 2.135], [-5.391, 1.505, 5.899], [0.467, 1.121, 0.285], [-5.408, 0.032, 5.174], [-1.498, -1.991, -0.959], [1.656, -0.636, -0.465], [0.487, 0.597, -0.757], [2.414, 1.913, -0.002], [-2.429, 0.999, -1.626], [0.633, -0.632, -1.603], [-9.144, 5.185, 2.657], [-1.213, 0.933, -0.762], [0.958, -0.139, -3.401]]}